**Geometry (calculated, gas phase, Å, at the energy minimum)**

16
C6H7FO2
H 0.030 -0.147 2.170
H -2.091 -1.558 -1.668
O -1.100 0.013 -2.435
H -0.044 3.003 0.701
H 0.521 0.954 -0.660
C 0.447 0.952 0.422
H 0.092 -2.654 -1.267
C -0.159 -1.451 0.448
C 0.041 -1.587 -1.058
O -0.588 -2.386 1.093
C -1.147 -1.002 -1.784
C 0.680 2.273 1.066
C 0.132 -0.159 1.094
H 0.945 -1.087 -1.396
H 1.682 2.638 0.837
F 0.557 2.196 2.437

Structure: O=CCC(=O)/C=C/CF

17
C6H5F3O3
F 1.582 1.769 -2.059
C -1.448 -0.981 0.844
F 1.930 2.619 -0.123
F 0.900 3.765 -1.628
H 0.566 -1.094 1.658
C -0.173 -1.744 1.195
O -2.535 -1.483 1.045
C -0.171 0.881 -0.134
H 0.787 0.392 -0.029
H -2.264 0.881 0.064
C 0.425 -2.354 -0.050
O -0.156 2.121 -0.717
O 1.413 -1.924 -0.593
C -1.338 0.352 0.237
C 1.062 2.561 -1.129
H -0.113 -3.224 -0.461
H -0.468 -2.536 1.880

Structure: O=CCC(=O)/C=C/OC(F)(F)F

17
C6H5F3O3
H 2.234 0.223 -1.586
C 1.327 0.275 -1.002
H -0.958 1.554 0.137
F -0.688 -3.030 -0.105
H -0.901 0.950 2.553
F -2.472 -1.864 0.212
O 0.874 0.088 2.184
H 0.724 -1.631 -1.699
O -0.686 -0.825 -0.395
C 0.504 -0.770 -1.085
O 2.044 2.364 -0.283
C -0.025 1.728 0.676
C -1.385 -1.980 -0.520
H -0.017 2.768 1.007
F -1.736 -2.209 -1.784
C 1.180 1.513 -0.211
C -0.019 0.846 1.900

Structure: O=CCC(=O)/C=C\OC(F)(F)F

15
C5H5NO4
H 0.059 1.317 -1.343
O 2.058 -1.139 2.518
C -0.944 1.026 -1.041
C -1.035 0.823 0.462
C 1.112 -0.408 0.539
N 2.161 -1.080 1.303
C 0.082 0.150 1.169
O -0.495 -1.002 -2.236
H -2.386 -0.504 -1.771
H 0.009 0.096 2.246
H 1.287 -0.454 -0.524
C -1.312 -0.262 -1.748
O -2.016 1.169 1.084
H -1.663 1.801 -1.299
O 3.083 -1.535 0.641

Structure: O=CCC(=O)/C=C/[N+](=O)[O-]

15
C5H5NO4
C 0.065 -0.831 1.723
O -1.943 -1.121 2.752
H 0.236 -0.301 -3.276
H -1.155 0.099 -1.167
C 0.836 -0.194 0.851
H 0.379 -1.625 2.379
O 1.717 -0.589 -1.950
C -0.236 0.663 -1.339
H -0.510 1.603 -1.819
C 0.642 -0.138 -2.264
N -1.337 -0.493 1.899
O 0.800 2.077 0.278
C 0.454 0.964 -0.029
O -1.819 0.382 1.189
H 1.871 -0.497 0.773

Structure: O=CCC(=O)/C=C\[N+](=O)[O-]

21
C7H12O2
O -3.381 -2.044 0.226
C -2.098 -1.976 0.649
H 0.641 2.270 -1.416
H 1.889 2.146 0.761
H 2.606 0.731 -1.184
C 1.936 -0.060 -0.845
H -0.878 1.937 -0.586
H 2.495 -0.717 -0.178
H -1.976 -0.180 -0.596
H 1.621 -0.640 -1.712
C -0.022 1.474 -1.076
C 0.728 0.550 -0.126
H 1.770 0.707 1.778
H -0.377 0.935 -1.955
H -3.757 -2.827 0.646
H 0.387 1.795 1.625
C -1.405 -0.810 0.069
C -0.127 -0.577 0.375
H 0.353 -1.275 1.056
O -1.625 -2.788 1.403
C 1.221 1.347 1.087

Structure: CC(C)(C)/C=C/C(=O)O